## Conformers, computed (isolated molecules, atoms numbered as in the SMILES, hydrogens last, ±0.4 kJ/mol)

### COCCC[C@@H](Cl)C1CC1

conformer: shape | relative energy (kJ/mol)
1: C1-O2-C3-C4 178°; O2-C3-C4-C5 53°; C3-C4-C5-C6 51°; C4-C5-C6-Cl7 58°; C5-C6-C8-C9 86° | 0.00
2: C1-O2-C3-C4 179°; O2-C3-C4-C5 -63°; C3-C4-C5-C6 178°; C4-C5-C6-Cl7 62°; C5-C6-C8-C9 156° | 1.51
3: C1-O2-C3-C4 -178°; O2-C3-C4-C5 -61°; C3-C4-C5-C6 83°; C4-C5-C6-Cl7 68°; C5-C6-C8-C9 88° | 3.99
4: C1-O2-C3-C4 -179°; O2-C3-C4-C5 62°; C3-C4-C5-C6 178°; C4-C5-C6-Cl7 -66°; C5-C6-C8-C9 84° | 4.03
5: C1-O2-C3-C4 180°; O2-C3-C4-C5 61°; C3-C4-C5-C6 173°; C4-C5-C6-Cl7 61°; C5-C6-C8-C9 156° | 4.07

### O[C@@H](S)c1ccno1

1: H9-O1-C2-S3 41°; O1-C2-S3-H11 66°; O1-C2-C4-C5 -16° | 0.00
2: H9-O1-C2-S3 -60°; O1-C2-S3-H11 -62°; O1-C2-C4-C5 127° | 2.24
3: H9-O1-C2-S3 -65°; O1-C2-S3-H11 85°; O1-C2-C4-C5 121° | 2.86
4: H9-O1-C2-S3 40°; O1-C2-S3-H11 69°; O1-C2-C4-C5 118° | 4.01
5: H9-O1-C2-S3 -59°; O1-C2-S3-H11 -53°; O1-C2-C4-C5 -92° | 4.15

### O=C(O)c1cccc(Sc2ccoc2)c1

1: O1-C2-O3-H16 0°; O1-C2-C4-C5 -179°; C7-C8-S9-C10 171°; C8-S9-C10-C11 -77° | 0.00
2: O1-C2-O3-H16 0°; O1-C2-C4-C5 0°; C7-C8-S9-C10 167°; C8-S9-C10-C11 -75° | 0.05
3: O1-C2-O3-H16 0°; O1-C2-C4-C5 -1°; C7-C8-S9-C10 -12°; C8-S9-C10-C11 -77° | 0.72
4: O1-C2-O3-H16 0°; O1-C2-C4-C5 -178°; C7-C8-S9-C10 13°; C8-S9-C10-C11 76° | 0.90
5: O1-C2-O3-H16 0°; O1-C2-C4-C5 -2°; C7-C8-S9-C10 76°; C8-S9-C10-C11 -172° | 9.27

### COC(=O)[C@@H]1CC[C@H](C(N)=O)C1

1: C1-O2-C3-O4 -1°; O2-C3-C5-C6 -85°; C7-C8-C9-N10 -73°; C8-C9-N10-H22 3°; hydrogen bond N10-H···O4 2.01 Å | 0.00
2: C1-O2-C3-O4 8°; O2-C3-C5-C6 -177°; C7-C8-C9-N10 72°; C8-C9-N10-H22 -169° | 8.26
3: C1-O2-C3-O4 2°; O2-C3-C5-C6 -169°; C7-C8-C9-N10 107°; C8-C9-N10-H22 -174° | 12.47
4: C1-O2-C3-O4 1°; O2-C3-C5-C6 85°; C7-C8-C9-N10 -63°; C8-C9-N10-H22 -176° | 15.05